**Computed bond dissociation enthalpies (isolated molecules, 298.15 K, from a machine-learned potential, ±0.4 kcal/mol)**

**Sc1ccoc1**

| bond | radicals formed | bond dissociation enthalpy (kcal/mol) |
| --- | --- | --- |
| C-H | Sc1c[c]oc1 + [H] (hydrogen atom) | 119.9 |
| C-H | Sc1[c]occ1 + [H] (hydrogen atom) | 119.7 |
| C-H | Sc1[c]coc1 + [H] (hydrogen atom) | 119.6 |
| C-S | [SH] (sulfanyl radical) + [c]1ccoc1 | 92.6 |
| S-H | [S]c1ccoc1 + [H] (hydrogen atom) | 76.7 |

**Sc1cocc1S**

| bond | radicals formed | bond dissociation enthalpy (kcal/mol) |
| --- | --- | --- |
| C-H | Sc1[c]occ1S + [H] (hydrogen atom) | 120.5 |
| C-S | [SH] (sulfanyl radical) + Sc1[c]coc1 | 95.8 |
| S-H | [S]c1cocc1S + [H] (hydrogen atom) | 77.1 |

**c1cc(C2CC2)co1**

| bond | radicals formed | bond dissociation enthalpy (kcal/mol) |
| --- | --- | --- |
| C-H | [c]1occc1C1CC1 + [H] (hydrogen atom) | 120.2 |
| C-H | [c]1cocc1C1CC1 + [H] (hydrogen atom) | 119.6 |
| C-H | [c]1cc(C2CC2)co1 + [H] (hydrogen atom) | 119.5 |
| C-C | [c]1ccoc1 + [CH]1CC1 | 119.2 |
| C-H | [CH]1CC1c1ccoc1 + [H] (hydrogen atom) | 108.4 |
| C-H | c1cc([C]2CC2)co1 + [H] (hydrogen atom) | 99.1 |